## Electron affinities of radicals, computed (gas phase, 298.15 K, from a machine-learned potential, ±2 kJ/mol)

radical	anion	electron affinity (kJ/mol)
[S]c1coc(Cc2ccccc2)n1	[S-]c1coc(Cc2ccccc2)n1	222.6